Reaction energies, computed (gas phase, 298.15 K, machine-learned potential, ±0.7 kcal/mol):

| reaction | type | reaction enthalpy (kcal/mol) |
| --- | --- | --- |
| CC(=O)C(=O)Cc1ccc([N+](=O)[O-])cc1 + CN -> CN=C(C)C(=O)Cc1ccc([N+](=O)[O-])cc1 + O | imine formation with methylamine | -5.2 |
| CC(=O)C(=O)Cc1ccc([N+](=O)[O-])cc1 + [H][H] -> CC(=O)C(O)Cc1ccc([N+](=O)[O-])cc1 | hydrogenation of the C=O bond | -19.9 |
| CC(=O)CC(=O)C(=O)CCCO -> C=CCC(=O)C(=O)CC(C)=O + O | loss of water | 10.9 |
| CC(=O)CC(=O)C(=O)CCCO + C#N -> CC(O)(C#N)CC(=O)C(=O)CCCO | addition of hydrogen cyanide to the carbonyl group | -11.4 |
| CC(=O)CC(=O)C(=O)CS + C -> CC(=O)CC=O + CC(=O)CS | exchange of groups with methane | 5.8 |
| CC(=O)CC(=O)C(=O)CS + O -> CC(=O)CC(O)(O)C(=O)CS | hydration of the carbonyl group | -9.8 |